Calculated positions (bohr) and forces (hartree/bohr, ±0.00018), a distorted molecule. Atoms in the order of the SMILES, hydrogens last

NC/C=C/C=C\C=C/C1CC1

Energy above the relaxed shape: 0.0663 hartree

Positions:
N1 -4.799 -1.238 2.948
C2 -5.019 1.659 2.842
C3 -3.415 2.923 1.069
C4 -2.012 1.921 -0.808
C5 -0.408 3.116 -2.570
C6 1.158 2.251 -4.222
C7 1.893 -0.303 -4.408
C8 2.778 -1.789 -2.477
C9 3.118 -1.336 0.174
C10 5.194 -2.489 1.414
C11 2.319 -2.957 2.087
H12 -5.470 -2.129 1.386
H13 -2.961 -1.685 3.070
H14 -4.524 2.445 4.713
H15 -6.974 2.183 2.623
H16 -3.572 5.026 0.966
H17 -1.865 -0.114 -0.578
H18 -0.792 5.237 -2.606
H19 1.935 3.535 -5.714
H20 1.928 -1.225 -6.257
H21 3.025 -3.843 -3.048
H22 3.029 0.845 0.535
H23 6.127 -3.980 0.680
H24 6.194 -1.560 2.830
H25 1.669 -2.069 4.002
H26 1.487 -4.895 1.654

Forces:
N1 -0.0116 0.0344 0.0066
C2 -0.0009 -0.0504 0.0333
C3 0.0173 0.0554 -0.0595
C4 -0.0022 -0.0474 0.0440
C5 -0.0517 0.0959 0.0298
C6 0.0408 0.0088 -0.0570
C7 0.0260 -0.0529 0.0166
C8 -0.0256 -0.0388 -0.0563
C9 -0.0036 0.1372 -0.0545
C10 -0.0260 -0.0093 0.0492
C11 -0.0205 -0.0490 0.0807
H12 -0.0003 0.0099 0.0001
H13 0.0076 -0.0018 0.0011
H14 -0.0024 -0.0110 -0.0014
H15 -0.0092 -0.0017 -0.0055
H16 0.0000 -0.0141 0.0091
H17 0.0010 -0.0032 -0.0123
H18 0.0077 -0.0259 -0.0026
H19 -0.0074 -0.0091 0.0178
H20 -0.0016 0.0060 0.0037
H21 0.0036 0.0247 0.0070
H22 -0.0050 -0.0417 -0.0017
H23 0.0254 -0.0461 -0.0295
H24 0.0135 0.0194 0.0174
H25 0.0118 -0.0208 -0.0407
H26 0.0134 0.0315 0.0049